**Computed geometry and vibrations (isolated molecules, Å, at the energy minimum)**

CC(=O)[C@H]1CC[C@H](NC(=O)N(C)[C@@H]2C[C@](F)(Cl)Cc3ncsc32)C1, C16H21ClFN3O2S:

45
CC(=O)[C@H]1CC[C@H](NC(=O)N(C)[C@@H]2C[C@](F)(Cl)Cc3ncsc32)C1 C16H21ClFN3O2S
C 0.89 -1.82 2.44
H -2.33 1.78 -3.49
H 0.32 0.75 -1.48
H -2.79 5.32 -0.70
O -3.58 3.71 -3.31
C -1.87 3.00 -1.79
H -2.00 -0.33 -2.41
H 1.47 -0.93 2.66
C 1.34 -2.92 3.37
C 4.45 -3.97 0.12
H -3.72 5.93 -2.10
H 5.29 -4.39 -0.42
C -1.58 1.80 -2.70
N -0.50 0.33 -1.10
H -3.39 2.96 -0.17
C -2.52 2.40 -0.50
H -0.17 -1.60 2.62
C 3.19 -3.37 1.80
H -1.95 5.91 -2.13
S 3.15 -3.22 -0.72
Cl 0.97 -2.47 5.06
H -1.79 2.40 0.31
N 0.93 -1.09 0.07
H 3.40 -2.47 3.73
O -1.27 -1.63 -0.24
C 2.41 -2.89 0.79
C -0.35 -0.85 -0.41
C -2.84 5.38 -1.79
H 0.28 -2.92 0.69
H -2.96 0.29 -0.04
H -0.60 1.86 -3.18
H -3.81 0.94 -1.45
H 2.78 -0.39 0.68
F 0.62 -4.06 3.09
H 3.02 -4.18 3.77
C -2.87 0.96 -0.89
H 2.26 0.26 -0.86
H -0.96 3.55 -1.52
C -2.84 4.00 -2.40
C 1.07 -2.23 0.96
C 2.82 -3.25 3.25
H 1.52 0.86 0.65
N 4.36 -3.98 1.42
C 1.91 -0.02 0.14
C -1.74 0.56 -1.84

Frequencies (harmonic, cm-1): 14, 16, 21, 49, 52, 68, 73, 84, 114, 124, 127, 136, 152, 179, 188, 200, 223, 251, 262, 268, 286, 297, 314, 334, 366, 379, 412, 422, 427, 452, 491, 510, 532, 566, 573, 586, 592, 647, 653, 679, 695, 708, 748, 777, 794, 816, 818, 854, 864, 886, 912, 916, 924, 934, 942, 965, 967, 992, 1006, 1026, 1036, 1038, 1060, 1086, 1093, 1114, 1115, 1145, 1151, 1179, 1192, 1198, 1201, 1215, 1244, 1249, 1255, 1278, 1288, 1291, 1304, 1312, 1315, 1333, 1346, 1352, 1361, 1378, 1381, 1396, 1402, 1407, 1415, 1459, 1469, 1470, 1474, 1484, 1487, 1489, 1496, 1502, 1507, 1530, 1539, 1593, 1734, 1772, 3018, 3041, 3050, 3057, 3057, 3060, 3065, 3067, 3078, 3079, 3102, 3107, 3112, 3114, 3121, 3126, 3131, 3140, 3163, 3229, 3635
Zero-point energy: 227.8 kcal/mol
Entropy at 298.15 K (vibrations below 60 cm^-1 counted as 60): 683.1 J/(mol K)
Rotational constants (GHz): 0.388, 0.087, 0.077

CN(C)c1c(NS(=O)(=O)[C@H]2CCNCN2)c[nH]c1S(C)(=O)=O, C11H21N5O4S2:

43
CN(C)c1c(NS(=O)(=O)[C@H]2CCNCN2)c[nH]c1S(C)(=O)=O C11H21N5O4S2
H 2.77 -2.82 -0.76
C 2.12 -2.00 -0.44
N -1.00 1.38 1.43
H 0.83 1.32 0.41
O -4.75 1.35 -1.26
H 0.75 2.45 1.76
H 2.27 0.07 -3.17
H -2.13 -2.69 -0.61
H -3.83 -0.89 -1.21
N 2.87 -1.14 0.45
S -3.77 1.81 -0.31
O 0.07 -3.57 -0.48
O 1.44 -3.53 1.60
N -3.02 -0.75 -0.62
N -0.03 -1.64 1.16
C 3.89 -0.43 -0.29
O -4.19 2.36 0.94
H -2.63 1.54 2.72
C -2.10 -1.67 -0.26
H 0.93 0.72 2.09
H 3.37 -1.25 -2.77
H 4.02 0.91 -1.83
C -1.55 1.51 2.77
H -1.23 0.68 3.43
H 1.08 -2.00 -2.33
C -2.72 0.45 -0.05
H -1.19 2.44 3.21
H -2.40 2.61 -2.05
H -0.03 -1.72 2.16
S 0.85 -2.86 0.49
C -2.72 2.99 -1.09
H 2.23 -0.45 0.85
C -1.56 0.32 0.69
H 4.60 -1.18 -0.66
C -1.17 -1.05 0.55
H 0.77 -0.57 -1.33
N 3.31 0.36 -1.38
H 4.42 0.24 0.39
H -1.88 3.17 -0.42
C 2.66 -0.53 -2.35
C 1.54 -1.28 -1.65
H -3.32 3.90 -1.21
C 0.45 1.46 1.42

Frequencies (harmonic, cm-1): 24, 26, 56, 58, 69, 82, 104, 119, 132, 149, 171, 184, 201, 228, 235, 258, 265, 268, 272, 287, 294, 308, 328, 341, 360, 384, 388, 410, 422, 459, 471, 478, 505, 522, 557, 559, 566, 610, 613, 657, 661, 731, 778, 788, 794, 823, 824, 852, 880, 914, 925, 958, 960, 974, 985, 1008, 1019, 1076, 1077, 1110, 1111, 1127, 1137, 1152, 1161, 1170, 1183, 1185, 1194, 1206, 1235, 1242, 1271, 1275, 1309, 1324, 1347, 1347, 1355, 1363, 1367, 1376, 1379, 1400, 1426, 1437, 1447, 1456, 1468, 1470, 1470, 1482, 1496, 1497, 1502, 1504, 1508, 1509, 1518, 1523, 1556, 1606, 2945, 2963, 2968, 2972, 3034, 3054, 3054, 3072, 3085, 3095, 3107, 3118, 3120, 3152, 3162, 3174, 3295, 3515, 3527, 3579, 3647
Zero-point energy: 220.6 kcal/mol
Entropy at 298.15 K (vibrations below 60 cm^-1 counted as 60): 650.4 J/(mol K)
Rotational constants (GHz): 0.414, 0.152, 0.141

FCOCOCC1CC1, C6H11FO2:

20
FCOCOCC1CC1 C6H11FO2
H -1.12 -0.01 -1.67
H -0.40 2.93 0.09
H 2.55 -1.97 -0.44
H -1.06 1.17 3.13
F -0.45 3.01 2.63
O -1.46 1.56 1.21
H 1.17 -1.76 0.73
H 1.00 -3.11 -2.06
C -0.40 -0.18 -0.86
H -0.92 -0.67 -0.03
H -1.70 1.99 -0.72
H 0.39 1.29 2.06
C 0.74 -1.04 -1.32
H -0.37 -2.91 -0.88
C 0.57 -2.53 -1.27
C 1.49 -1.84 -0.30
C -0.87 1.95 -0.01
O 0.12 1.08 -0.44
H 1.31 -0.64 -2.14
C -0.60 1.68 2.29

Frequencies (harmonic, cm-1): 32, 44, 65, 125, 149, 224, 275, 346, 409, 449, 574, 632, 781, 823, 854, 927, 938, 964, 1011, 1026, 1041, 1055, 1079, 1104, 1137, 1167, 1194, 1202, 1211, 1226, 1237, 1292, 1309, 1340, 1382, 1428, 1452, 1462, 1475, 1520, 1523, 1528, 1538, 2999, 3049, 3054, 3072, 3129, 3145, 3150, 3156, 3178, 3232, 3245
Zero-point energy: 107.2 kcal/mol
Entropy at 298.15 K (vibrations below 60 cm^-1 counted as 60): 411.5 J/(mol K)
Rotational constants (GHz): 3.858, 0.682, 0.637

C=CC[C@H](O)/C=C/C(=O)P(C)C, C9H15O2P:

27
C=CC[C@H](O)/C=C/C(=O)P(C)C C9H15O2P
H -0.79 -4.08 -0.43
O -1.33 -1.97 1.10
H 1.86 4.23 -1.01
C 0.55 2.76 2.23
C -0.13 -2.21 0.39
H 2.70 3.59 0.40
H 0.38 3.69 2.78
C -0.38 -3.14 -0.81
P 0.30 3.10 0.44
H 0.52 -2.74 1.09
O 1.77 1.40 -1.05
C 0.87 1.47 -0.24
C -1.32 -2.52 -1.79
H -0.78 0.43 0.81
C 1.80 4.09 0.06
H -3.00 -3.73 -1.36
H -2.02 -1.79 0.45
C -2.59 -2.90 -1.93
H 1.55 2.40 2.45
H 1.70 5.07 0.54
C 0.55 -0.95 -0.04
H -0.95 -1.69 -2.38
H 1.47 -1.06 -0.60
H -0.18 2.03 2.58
H -3.25 -2.41 -2.63
H 0.58 -3.36 -1.28
C 0.12 0.28 0.23

Frequencies (harmonic, cm-1): 24, 38, 58, 75, 98, 112, 144, 156, 174, 197, 212, 252, 262, 266, 298, 380, 398, 436, 441, 511, 600, 649, 687, 736, 741, 804, 832, 864, 885, 887, 911, 925, 950, 957, 972, 1010, 1023, 1036, 1072, 1084, 1171, 1220, 1268, 1293, 1315, 1320, 1325, 1334, 1351, 1362, 1426, 1457, 1462, 1463, 1477, 1479, 1488, 1667, 1689, 1710, 3036, 3041, 3042, 3052, 3101, 3124, 3132, 3135, 3141, 3144, 3150, 3157, 3184, 3237, 3772
Zero-point energy: 139.9 kcal/mol
Entropy at 298.15 K (vibrations below 60 cm^-1 counted as 60): 519.3 J/(mol K)
Rotational constants (GHz): 1.668, 0.328, 0.313

C=CC[C@H](O)/C=C\C(=O)P(C)C, C9H15O2P:

27
C=CC[C@H](O)/C=C\C(=O)P(C)C C9H15O2P
C 0.03 3.20 0.84
H -0.98 3.17 3.77
P -1.51 2.46 1.53
H 0.04 -2.96 -2.15
H 0.92 2.63 1.10
H -1.79 1.60 3.76
O -1.21 -2.52 0.12
C -1.30 0.73 0.93
H 1.51 -2.03 -3.85
H -1.44 1.39 -1.15
H -0.07 1.70 3.36
C -1.03 2.21 3.27
C 1.93 -2.04 -1.79
H 3.14 -1.31 -3.36
H -1.58 -1.97 0.83
C 0.67 -2.68 -1.30
C -0.60 -0.53 -1.11
H 2.66 -1.77 -1.03
H 0.90 -3.59 -0.74
H 0.13 4.22 1.23
C -1.13 0.55 -0.53
H -0.04 3.27 -0.25
H 0.53 -1.45 0.45
C -0.12 -1.77 -0.38
O -1.37 -0.22 1.70
C 2.21 -1.77 -3.07
H -0.50 -0.54 -2.19

Frequencies (harmonic, cm-1): 25, 38, 66, 85, 103, 124, 148, 156, 175, 203, 226, 247, 259, 321, 335, 384, 426, 452, 472, 543, 613, 652, 682, 692, 742, 771, 829, 835, 887, 892, 925, 940, 952, 971, 1000, 1007, 1026, 1059, 1084, 1102, 1135, 1224, 1249, 1282, 1320, 1324, 1334, 1345, 1357, 1422, 1453, 1461, 1462, 1464, 1476, 1478, 1493, 1640, 1684, 1695, 3000, 3037, 3043, 3044, 3095, 3125, 3132, 3137, 3138, 3145, 3147, 3150, 3172, 3234, 3727
Zero-point energy: 140.2 kcal/mol
Entropy at 298.15 K (vibrations below 60 cm^-1 counted as 60): 512.1 J/(mol K)
Rotational constants (GHz): 1.464, 0.378, 0.332

O=C[C@H]1O[C@H]1Cl, C3H3ClO2:

9
O=C[C@H]1O[C@H]1Cl C3H3ClO2
H 0.28 1.53 -0.60
C -1.02 0.21 0.60
O 2.34 -0.08 -0.57
C 1.20 -0.46 -0.49
Cl -0.98 -1.20 1.64
O -1.22 0.00 -0.76
H -1.59 1.01 1.05
C 0.07 0.50 -0.34
H 0.92 -1.52 -0.53

Frequencies (harmonic, cm-1): 80, 208, 285, 407, 444, 510, 719, 852, 919, 1005, 1061, 1122, 1171, 1256, 1322, 1369, 1441, 1781, 2998, 3172, 3188
Zero-point energy: 36.2 kcal/mol
Entropy at 298.15 K (vibrations below 60 cm^-1 counted as 60): 326.5 J/(mol K)
Rotational constants (GHz): 5.293, 2.013, 1.589